# Bond lengths and angles of C=C(c1cnc(Br)cn1)N(C)C (computed, isolated molecules, atoms numbered as in the SMILES, hydrogens last)

bond,length (Å)
C1=C2,1.342
C2-C3,1.483
C3:C4,1.396
C4:N5,1.336
N5:C6,1.316
C6-Br7,1.887
C6:C8,1.395
C8:N9,1.326
C2-N10,1.406
N10-C11,1.459
N10-C12,1.448
N9:C3,1.340
C1-H13,1.078
C1-H14,1.078
C4-H15,1.081
C8-H16,1.081
C11-H17,1.086
C11-H18,1.088
C11-H19,1.097
C12-H20,1.098
C12-H21,1.088
C12-H22,1.088

angle,value (degrees)
C1-C2-C3,119.7
C1-C2-N10,125.1
C3-C2-N10,115.0
C2-C3-C4,121.1
C2-C3-N9,118.3
C4-C3-N9,120.5
C3-C4-N5,122.4
C4-N5-C6,115.9
N5-C6-Br7,117.9
N5-C6-C8,122.9
Br7-C6-C8,119.1
C6-C8-N9,120.9
C8-N9-C3,117.3
C2-N10-C11,114.4